Conformers (computed, gas phase, atoms numbered as in the SMILES, hydrogens last, machine-learned potential, ±0.1 kcal/mol)

**CC(=O)N[C@H]1O[C@H](F)C[C@H](N)O1**

conformer: shape, ΔE (kcal/mol)
1: C1-C2-N4-C5 175°; C2-N4-C5-O6 136°; C9-C10-N11-H22 -50°; N4 on C5 equatorial; F8 on C7 axial; N11 on C10 axial, 0.00
2: C1-C2-N4-C5 14°; C2-N4-C5-O6 77°; C9-C10-N11-H22 -50°; N4 on C5 equatorial; F8 on C7 axial; N11 on C10 axial, 1.24
3: C1-C2-N4-C5 -179°; C2-N4-C5-O6 114°; C9-C10-N11-H22 179°, 3.32
4: C1-C2-N4-C5 176°; C2-N4-C5-O6 121°; C9-C10-N11-H22 -63°, 3.34
5: C1-C2-N4-C5 13°; C2-N4-C5-O6 75°; C9-C10-N11-H22 -64°, 3.98

**CC(=O)N[C@@H]1O[C@@H](OC[C@@H]2SCC[C@@H]3CC[C@H]32)C[C@H]1/C=N/O**

1: C1-C2-N4-C5 -17°; C2-N4-C5-O6 -79°; O6-C7-O8-C9 -64°; C7-O8-C9-C10 175°; O8-C9-C10-S11 65°; C9 on C10 equatorial; C15 on C14 equatorial; C16 on C17 equatorial, 0.00
2: C1-C2-N4-C5 172°; C2-N4-C5-O6 -162°; O6-C7-O8-C9 -66°; C7-O8-C9-C10 168°; O8-C9-C10-S11 -66°; C9 on C10 equatorial; C15 on C14 equatorial; C16 on C17 equatorial, 0.05
3: C1-C2-N4-C5 173°; C2-N4-C5-O6 -162°; O6-C7-O8-C9 -66°; C7-O8-C9-C10 167°; O8-C9-C10-S11 -66°; C9 on C10 equatorial; C15 on C14 equatorial; C16 on C17 equatorial, 0.06
4: C1-C2-N4-C5 170°; C2-N4-C5-O6 -167°; O6-C7-O8-C9 64°; C7-O8-C9-C10 -164°; O8-C9-C10-S11 -174°; C9 on C10 equatorial; C15 on C14 equatorial; C16 on C17 equatorial, 2.33
5: C1-C2-N4-C5 -169°; C2-N4-C5-O6 56°; O6-C7-O8-C9 -65°; C7-O8-C9-C10 -61°; O8-C9-C10-S11 -52°; C9 on C10 equatorial; C15 on C14 equatorial; C16 on C17 equatorial, 2.57

**CC(=O)N[C@@H]1O[C@@H](OC[C@@H]2SCC[C@H]3CC[C@H]32)C[C@@H]1/C=N/O**

1: C1-C2-N4-C5 178°; C2-N4-C5-O6 -153°; O6-C7-O8-C9 -60°; C7-O8-C9-C10 157°; O8-C9-C10-S11 -58°, 0.00
2: C1-C2-N4-C5 175°; C2-N4-C5-O6 -173°; O6-C7-O8-C9 -69°; C7-O8-C9-C10 -176°; O8-C9-C10-S11 -179°, 0.33
3: C1-C2-N4-C5 178°; C2-N4-C5-O6 -152°; O6-C7-O8-C9 -70°; C7-O8-C9-C10 87°; O8-C9-C10-S11 -179°, 0.44
4: C1-C2-N4-C5 175°; C2-N4-C5-O6 -151°; O6-C7-O8-C9 -70°; C7-O8-C9-C10 81°; O8-C9-C10-S11 178°, 1.83
5: C1-C2-N4-C5 179°; C2-N4-C5-O6 -170°; O6-C7-O8-C9 -68°; C7-O8-C9-C10 -175°; O8-C9-C10-S11 71°, 2.54

**CC(=O)N[C@@H]1O[C@@]1(B(O)O)C(F)F**

1: C1-C2-N4-C5 175°; C2-N4-C5-O6 -117°; O6-C7-B8-O9 175°; C7-B8-O9-H19 -3°; C7-B8-O10-H20 12°; hydrogen bond O10-H···O6 2.27 Å, 0.00
2: C1-C2-N4-C5 177°; C2-N4-C5-O6 -115°; O6-C7-B8-O9 175°; C7-B8-O9-H19 -179°; C7-B8-O10-H20 10°; hydrogen bond O10-H···O6 2.22 Å, 0.65
3: C1-C2-N4-C5 176°; C2-N4-C5-O6 143°; O6-C7-B8-O9 -143°; C7-B8-O9-H19 15°; C7-B8-O10-H20 -1°; hydrogen bond O9-H···O3 1.96 Å, 2.06
4: C1-C2-N4-C5 -11°; C2-N4-C5-O6 -93°; O6-C7-B8-O9 174°; C7-B8-O9-H19 -2°; C7-B8-O10-H20 8°, 2.49
5: C1-C2-N4-C5 -170°; C2-N4-C5-O6 150°; O6-C7-B8-O9 159°; C7-B8-O9-H19 177°; C7-B8-O10-H20 178°, 6.43